Effects of one substituent (calculated, isolated molecules, 298.15 K, from a machine-learned potential, ±0.02 eV)

**Bond dissociation enthalpy**

| substituent | molecule | product | bond dissociation enthalpy (eV) |
| --- | --- | --- | --- |
| vinyl | C=CC(Cc1ccc(C#N)cc1)N=O | C=C[CH]Cc1ccc(C#N)cc1 + [N]=O | 1.128 |
| isopropenyl | C=C(C)C(Cc1ccc(C#N)cc1)N=O | C=C(C)[CH]Cc1ccc(C#N)cc1 + [N]=O | 1.178 |
| nitro | N#Cc1ccc(CC(N=O)[N+](=O)[O-])cc1 | N#Cc1ccc(C[CH][N+](=O)[O-])cc1 + [N]=O | 1.418 |
| chloro | N#Cc1ccc(CC(Cl)N=O)cc1 | N#Cc1ccc(C[CH]Cl)cc1 + [N]=O | 1.577 |
| dimethylphosphino | CP(C)C(Cc1ccc(C#N)cc1)N=O | CP(C)[CH]Cc1ccc(C#N)cc1 + [N]=O | 1.582 |
| bromo | N#Cc1ccc(CC(Br)N=O)cc1 | N#Cc1ccc(C[CH]Br)cc1 + [N]=O | 1.607 |
| methoxy | COC(Cc1ccc(C#N)cc1)N=O | CO[CH]Cc1ccc(C#N)cc1 + [N]=O | 1.613 |
| 2-oxopropyl | CC(=O)CC(Cc1ccc(C#N)cc1)N=O | CC(=O)C[CH]Cc1ccc(C#N)cc1 + [N]=O | 1.733 |
| H | N#Cc1ccc(CCN=O)cc1 | [CH2]Cc1ccc(C#N)cc1 + [N]=O | 1.733 |

**Deprotonation enthalpy**

| substituent | molecule | product | deprotonation enthalpy (eV) |
| --- | --- | --- | --- |
| nitro | CNC[N+](=O)[O-] | CN[CH-][N+](=O)[O-] | 15.491 |
| formyl | CNCC=O | CN[CH-]C=O | 15.693 |
| acetyl | CNCC(C)=O | CN[CH-]C(C)=O | 15.801 |
| carboxy | CNCC(=O)O | CN[CH-]C(=O)O | 15.958 |
| methylsulfonyl | CNCS(C)(=O)=O | CN[CH-]S(C)(=O)=O | 16.035 |
| methoxycarbonyl | CNCC(=O)OC | CN[CH-]C(=O)OC | 16.099 |
| cyano | CNCC#N | CN[CH-]C#N | 16.247 |
| carbamoyl | CNCC(N)=O | CN[CH-]C(N)=O | 16.291 |

**Proton affinity**

| substituent | molecule | product | proton affinity (eV) |
| --- | --- | --- | --- |
| fluoro | COCC(N)(C#N)CF | COCC(N)(C#[NH+])CF | 8.398 |
| H | COCC(C)(N)C#N | COCC(C)(N)C#[NH+] | 8.504 |
| methylsulfonyl | COCC(N)(C#N)CS(C)(=O)=O | COCC(N)(C#[NH+])CS(C)(=O)=O | 8.545 |
| ethynyl | C#CCC(N)(C#N)COC | C#CCC(N)(C#[NH+])COC | 8.545 |
| methylthio | COCC(N)(C#N)CSC | COCC(N)(C#[NH+])CSC | 8.596 |
| 4-methylphenyl | COCC(N)(C#N)Cc1ccc(C)cc1 | COCC(N)(C#[NH+])Cc1ccc(C)cc1 | 8.685 |
| 4-aminophenyl | COCC(N)(C#N)Cc1ccc(N)cc1 | COCC(N)(C#[NH+])Cc1ccc(N)cc1 | 8.756 |